Computed binding of pairs of molecules (isolated molecules, best geometry found, against the relaxed molecules far apart, ±0.1 kcal/mol)

pair	interaction energy (kcal/mol)	closest contact
S/C=C/[C@@H]1CO1 with O=c1cc[nH]c(=O)[nH]1	-10.6	O···H 1.89 Å
C=CCSC#N with CF	-4.6	H···F 2.35 Å
C1CCOC1 with CS(C)(=O)=O	-7.1	O···H 2.17 Å
C[SiH2][S@@](C)=O with COC	-5.6	H···O 2.40 Å